Relaxed molecules, calculated positions (Å). Atoms in the order of the SMILES, hydrogens last

# COc1ccc(/C=C/OCC=O)cc1

Positions:
C1 2.300 4.286 0.596
O2 1.873 3.621 -0.578
C3 1.297 2.401 -0.414
C4 1.094 1.780 0.811
C5 0.494 0.522 0.851
C6 0.088 -0.137 -0.306
C7 -0.550 -1.453 -0.191
C8 -1.287 -2.017 -1.158
O9 -1.902 -3.230 -1.127
C10 -1.755 -3.955 0.073
C11 -2.543 -3.326 1.204
O12 -2.349 -3.590 2.363
C13 0.319 0.503 -1.533
C14 0.908 1.751 -1.589
H15 2.742 5.220 0.266
H16 1.459 4.496 1.259
H17 3.047 3.699 1.131
H18 1.389 2.252 1.736
H19 0.336 0.049 1.811
H20 -0.415 -1.955 0.757
H21 -1.477 -1.530 -2.104
H22 -2.172 -4.943 -0.118
H23 -0.709 -4.065 0.363
H24 -3.336 -2.627 0.886
H25 0.055 0.011 -2.459
H26 1.091 2.240 -2.534

Double bonds: C7=C8, C11=O12
Aromatic bonds: C3:C4, C3:C14, C4:C5, C5:C6, C6:C13, C13:C14

Angles: C1–O2–C3 117°, O2–C3–C4 125°, O2–C3–C14 116°, C4–C3–C14 120°, C3–C4–C5 119°, C4–C5–C6 122°, C5–C6–C7 119°, C5–C6–C13 118°, C7–C6–C13 123°, C6–C7–C8 124°, C7–C8–O9 127°, C8–O9–C10 116°, O9–C10–C11 112°, C10–C11–O12 123°, C6–C13–C14 121°, C3–C14–C13 120°

# N#CC/C=C/C=C/N

Positions:
N1 -0.255 3.717 -0.151
C2 0.627 3.010 0.091
C3 1.727 2.095 0.392
C4 1.328 0.645 0.318
C5 0.096 0.199 0.045
C6 -0.268 -1.199 -0.022
C7 -1.526 -1.593 -0.287
N8 -1.982 -2.899 -0.284
H9 2.538 2.305 -0.309
H10 2.106 2.339 1.385
H11 2.129 -0.058 0.511
H12 -0.695 0.919 -0.144
H13 0.503 -1.941 0.158
H14 -2.295 -0.850 -0.462
H15 -2.766 -3.082 -0.885
H16 -1.270 -3.607 -0.358

Double bonds: C4=C5, C6=C7
Triple bond: N1#C2

Angles: N1–C2–C3 179°, C2–C3–C4 113°, C3–C4–C5 125°, C4–C5–C6 124°, C5–C6–C7 122°, C6–C7–N8 126°

# COC/C=C(\O)CCN

Positions:
C1 2.629 -0.545 1.668
O2 1.899 0.670 1.616
C3 1.773 1.165 0.283
C4 0.823 0.361 -0.561
C5 -0.275 -0.238 -0.078
O6 -0.628 -0.202 1.236
C7 -1.255 -1.011 -0.897
C8 -2.670 -0.428 -0.808
N9 -2.815 0.944 -1.276
H10 2.141 -1.324 1.080
H11 3.643 -0.393 1.292
H12 2.672 -0.845 2.710
H13 2.761 1.196 -0.184
H14 1.429 2.193 0.401
H15 1.028 0.271 -1.618
H16 0.113 0.199 1.722
H17 -0.919 -1.023 -1.934
H18 -1.277 -2.044 -0.538
H19 -3.345 -1.058 -1.387
H20 -3.005 -0.468 0.227
H21 -2.495 1.025 -2.232
H22 -2.228 1.558 -0.726

Double bond: C4=C5

Angles: C1–O2–C3 112°, O2–C3–C4 113°, C3–C4–C5 124°, C4–C5–O6 123°, C4–C5–C7 125°, O6–C5–C7 112°, C5–C7–C8 112°, C7–C8–N9 116°

# c1ccc(C[SiH2]Cc2cccs2)cc1

Positions:
C1 3.375 0.160 1.292
C2 2.916 -1.028 1.850
C3 1.552 -1.268 1.961
C4 0.619 -0.323 1.524
C5 -0.855 -0.603 1.604
Si6 -1.386 -1.852 0.307
C7 -0.878 -1.272 -1.408
C8 -1.417 0.077 -1.761
C9 -0.717 1.216 -2.055
C10 -1.551 2.339 -2.320
C11 -2.877 2.037 -2.219
S12 -3.114 0.392 -1.799
C13 1.092 0.867 0.969
C14 2.458 1.107 0.852
H15 4.436 0.347 1.204
H16 3.621 -1.770 2.200
H17 1.203 -2.197 2.395
H18 -1.124 -0.992 2.589
H19 -1.425 0.316 1.454
H20 -0.741 -3.156 0.583
H21 -2.854 -2.033 0.350
H22 0.212 -1.230 -1.446
H23 -1.193 -2.022 -2.139
H24 0.363 1.239 -2.080
H25 -1.182 3.319 -2.577
H26 -3.722 2.685 -2.374
H27 0.383 1.608 0.626
H28 2.803 2.037 0.422

Aromatic bonds: C1:C2, C1:C14, C2:C3, C3:C4, C4:C13, C8:C9, C8:S12, C9:C10, C10:C11, C11:S12, C13:C14

Angles: C2–C1–C14 119°, C1–C2–C3 120°, C2–C3–C4 121°, C3–C4–C5 121°, C3–C4–C13 118°, C5–C4–C13 121°, C4–C5–Si6 111°, C5–Si6–C7 110°, Si6–C7–C8 113°, C7–C8–C9 128°, C7–C8–S12 122°, C9–C8–S12 110°, C8–C9–C10 113°, C9–C10–C11 112°, C10–C11–S12 111°, C8–S12–C11 93°, C4–C13–C14 121°, C1–C14–C13 120°

# Nc1ccc([C@@H](Cl)CCF)cc1

Positions:
N1 2.594 2.021 2.021
C2 1.624 1.499 1.167
C3 0.267 1.617 1.470
C4 -0.689 1.047 0.640
C5 -0.324 0.345 -0.504
C6 -1.373 -0.306 -1.354
Cl7 -1.275 0.289 -3.057
C8 -1.277 -1.826 -1.381
C9 -1.447 -2.426 -0.007
F10 -2.710 -2.110 0.486
C11 1.034 0.228 -0.803
C12 1.995 0.794 0.017
H13 3.474 2.224 1.576
H14 2.282 2.792 2.586
H15 -0.038 2.156 2.358
H16 -1.737 1.148 0.891
H17 -2.359 -0.007 -1.008
H18 -0.302 -2.121 -1.772
H19 -2.039 -2.225 -2.051
H20 -1.370 -3.511 -0.041
H21 -0.716 -2.029 0.698
H22 1.343 -0.294 -1.699
H23 3.044 0.696 -0.231

Aromatic bonds: C2:C3, C2:C12, C3:C4, C4:C5, C5:C11, C11:C12

Angles: N1–C2–C3 121°, N1–C2–C12 121°, C3–C2–C12 119°, C2–C3–C4 120°, C3–C4–C5 121°, C4–C5–C6 120°, C4–C5–C11 118°, C6–C5–C11 122°, C5–C6–Cl7 111°, C5–C6–C8 114°, Cl7–C6–C8 108°, C6–C8–C9 112°, C8–C9–F10 110°, C5–C11–C12 121°, C2–C12–C11 121°

# CC(C)(C)c1cc(Oc2ccccc2)on1

Positions:
C1 -3.677 1.691 -0.100
C2 -2.204 1.489 -0.445
C3 -1.413 2.749 -0.082
C4 -2.060 1.209 -1.943
C5 -1.631 0.328 0.321
C6 -0.290 -0.155 0.268
C7 -0.315 -1.188 1.147
O8 0.593 -2.062 1.588
C9 1.845 -1.947 0.988
C10 2.854 -1.298 1.681
C11 4.118 -1.222 1.106
C12 4.354 -1.786 -0.143
C13 3.327 -2.433 -0.821
C14 2.060 -2.519 -0.256
O15 -1.516 -1.352 1.690
N16 -2.370 -0.363 1.151
H17 -3.807 1.893 0.962
H18 -4.064 2.539 -0.666
H19 -4.264 0.809 -0.347
H20 -0.357 2.639 -0.330
H21 -1.492 2.960 0.984
H22 -1.804 3.605 -0.633
H23 -2.459 2.045 -2.516
H24 -2.606 0.307 -2.222
H25 -1.014 1.075 -2.221
H26 0.542 0.202 -0.310
H27 2.643 -0.871 2.650
H28 4.916 -0.722 1.636
H29 5.338 -1.724 -0.585
H30 3.510 -2.878 -1.789
H31 1.246 -3.020 -0.761

Aromatic bonds: C5:C6, C5:N16, C6:C7, C7:O15, C9:C10, C9:C14, C10:C11, C11:C12, C12:C13, C13:C14, O15:N16

Angles: C1–C2–C3 110°, C1–C2–C4 110°, C1–C2–C5 111°, C3–C2–C4 110°, C3–C2–C5 109°, C4–C2–C5 109°, C2–C5–C6 127°, C2–C5–N16 121°, C6–C5–N16 112°, C5–C6–C7 103°, C6–C7–O8 134°, C6–C7–O15 112°, O8–C7–O15 114°, C7–O8–C9 115°, O8–C9–C10 119°, O8–C9–C14 119°, C10–C9–C14 122°, C9–C10–C11 119°, C10–C11–C12 120°, C11–C12–C13 120°, C12–C13–C14 120°, C9–C14–C13 119°, C7–O15–N16 108°, C5–N16–O15 106°